**Heats of reaction (calculated, isolated molecules, 298.15 K, ±4 kJ/mol)**

{"reaction": "CCc1cc(-c2ccccc2)cc(C)n1 + ClCl (chlorine) → CCc1nc(C)cc(-c2ccccc2)c1Cl + Cl (hydrogen chloride)", "type": "chlorination of the aromatic ring", "heat_of_reaction_kj_per_mol": -113}
{"reaction": "CCc1cc(-c2ccccc2)cc(C)n1 + ClCl (chlorine) → Cc1cc(-c2ccccc2)cc(C(C)Cl)n1 + Cl (hydrogen chloride)", "type": "chlorination of a saturated carbon", "heat_of_reaction_kj_per_mol": -127}
{"reaction": "CCc1cc(-c2ccccc2)cc(C)n1 + ClCl (chlorine) → Cc1cc(-c2ccccc2)cc(CCCl)n1 + Cl (hydrogen chloride)", "type": "chlorination of a saturated carbon", "heat_of_reaction_kj_per_mol": -122}
{"reaction": "CCc1cc(-c2ccccc2)cc(C)n1 + O[N+](=O)[O-] (nitric acid) → CCc1cc(-c2ccccc2[N+](=O)[O-])cc(C)n1 + O (water)", "type": "nitration of the aromatic ring with nitric acid", "heat_of_reaction_kj_per_mol": -108}